Heats of reaction (calculated, gas phase, 298.15 K, ±0.9 kcal/mol)

reaction	type	ΔH (kcal/mol)	ΔG (kcal/mol)
CC(=O)OCNS(=O)(=O)c1cccc(N)c1 + O[N+](=O)[O-] → CC(=O)OCNS(=O)(=O)c1cc(N)cc([N+](=O)[O-])c1 + O	nitration of the aromatic ring with nitric acid	-29.0	-27.5
CC(=O)OCNS(=O)(=O)c1cccc(N)c1 + ClCl → CC(=O)OC(Cl)NS(=O)(=O)c1cccc(N)c1 + Cl	chlorination of a saturated carbon	-26.4	-25.9
CC(=O)OCNS(=O)(=O)c1cccc(N)c1 + O → CC(=O)O + Nc1cccc(S(=O)(=O)NCO)c1	hydrolysis of the C(=O)-O bond	3.9	1.6
CC(=O)OCNS(=O)(=O)c1cccc(N)c1 + O[N+](=O)[O-] → CC(=O)OCNS(=O)(=O)c1cccc(N)c1[N+](=O)[O-] + O	nitration of the aromatic ring with nitric acid	-22.2	-20.7
CC(=O)OCNS(=O)(=O)c1cccc(N)c1 + ClCl → Nc1cccc(S(=O)(=O)NCOC(=O)CCl)c1 + Cl	chlorination of a saturated carbon	-20.1	-19.4
CC(=O)OCNS(=O)(=O)c1cccc(N)c1 + C → CC + Nc1cccc(S(=O)(=O)NCOC=O)c1	exchange of groups with methane	11.4	10.6
CC(=O)OCNS(=O)(=O)c1cccc(N)c1 + ClCl → CC(=O)OCNS(=O)(=O)c1ccc(Cl)c(N)c1 + Cl	chlorination of the aromatic ring	-30.3	-29.7
CC(=O)OCNS(=O)(=O)c1cccc(N)c1 + ClCl → CC(=O)OCNS(=O)(=O)c1cccc(N)c1Cl + Cl	chlorination of the aromatic ring	-25.2	-24.5
CC(=O)OCNS(=O)(=O)c1cccc(O)c1 + O[N+](=O)[O-] → CC(=O)OCNS(=O)(=O)c1cc(O)cc([N+](=O)[O-])c1 + O	nitration of the aromatic ring with nitric acid	-27.6	-26.0
CC(=O)OCNS(=O)(=O)c1cccc(O)c1 + ClCl → CC(=O)OCNS(=O)(=O)c1ccc(Cl)c(O)c1 + Cl	chlorination of the aromatic ring	-29.5	-28.8
CC(=O)OCNS(=O)(=O)c1cccc(O)c1 + ClCl → CC(=O)OC(Cl)NS(=O)(=O)c1cccc(O)c1 + Cl	chlorination of a saturated carbon	-26.2	-25.6
CC(=O)OCNS(=O)(=O)c1cccc(O)c1 + ClCl → O=C(CCl)OCNS(=O)(=O)c1cccc(O)c1 + Cl	chlorination of a saturated carbon	-18.6	-18.1
CC(=O)OCNS(=O)(=O)c1cccc(O)c1 + C → CC + O=COCNS(=O)(=O)c1cccc(O)c1	exchange of groups with methane	11.6	10.9
CC(=O)OCNS(=O)(=O)c1cccc(O)c1 + ClCl → CC(=O)OCNS(=O)(=O)c1cccc(O)c1Cl + Cl	chlorination of the aromatic ring	-22.0	-21.9
CC(=O)OCNS(=O)(=O)c1cccc(O)c1 + O → CC(=O)O + O=S(=O)(NCO)c1cccc(O)c1	hydrolysis of the C(=O)-O bond	4.2	1.9
CC(=O)OCNS(=O)(=O)c1cccc(O)c1 + O[N+](=O)[O-] → CC(=O)OCNS(=O)(=O)c1ccc([N+](=O)[O-])c(O)c1 + O	nitration of the aromatic ring with nitric acid	-28.2	-26.8